Calculated deprotonation enthalpies (gas phase, 298.15 K, ±0.5 kcal/mol)

CC(C)COCCN:

ion formed,atom,deprotonation enthalpy (kcal/mol)
CC(C)COCC[NH-],N,395.7

CC(C)COCCO:

ion formed,atom,deprotonation enthalpy (kcal/mol)
CC(C)COCC[O-],O,373.4

CCCOCC#N:

ion formed,atom,deprotonation enthalpy (kcal/mol)
CCCO[CH-]C#N,C,373.6

CCCOCC(=O)OC:

ion formed,atom,deprotonation enthalpy (kcal/mol)
CCCO[CH-]C(=O)OC,C,370.4

CCCOCC(N)=O:

ion formed,atom,deprotonation enthalpy (kcal/mol)
CCCOCC([NH-])=O,N,362.2
CCCO[CH-]C(N)=O,C,377.2

CCCOCCCO:

ion formed,atom,deprotonation enthalpy (kcal/mol)
CCCOCCC[O-],O,376.6

CCCOCCO:

ion formed,atom,deprotonation enthalpy (kcal/mol)
CCCOCC[O-],O,374.4